# Computed reaction thermochemistry (gas phase, 298.15 K, ±1.5 to 3 kJ/mol)

reaction: type | heat of reaction (kJ/mol)
FC(F)(F)OCS + chlorine, ClCl ⇌ FC(F)(F)OC(S)Cl + hydrogen chloride, Cl: chlorination of a saturated carbon | -104.3
FCCS + chlorine, ClCl ⇌ FC(Cl)CS + hydrogen chloride, Cl: chlorination of a saturated carbon | -130.4
FCCS + methane, C ⇌ CCS + fluoromethane, CF: exchange of groups with methane | 23.9
Fc1ccc(CS)cc1 + nitric acid, O[N+](=O)[O-] ⇌ O=[N+]([O-])c1cc(F)ccc1CS + water, O: nitration of the aromatic ring with nitric acid | -113.2
Fc1ccc(CS)cc1 + chlorine, ClCl ⇌ Fc1ccc(CS)cc1Cl + hydrogen chloride, Cl: chlorination of the aromatic ring | -111.3
OB(O)CS + chlorine, ClCl ⇌ OB(O)C(S)Cl + hydrogen chloride, Cl: chlorination of a saturated carbon | -109.9
SCC1CCC1 + methane, C ⇌ methylcyclobutane, CC1CCC1 + methanethiol, CS: exchange of groups with methane | 18.0
SCC1CCC1 + hydrogen, [H][H] ⇌ CCC(C)CS: opening of the four-membered ring with hydrogen | -144.9
SCC1CO1 + water, O ⇌ OCC(O)CS: opening of the epoxide with water | -100.5
SCC1CO1 + chlorine, ClCl ⇌ SC(Cl)C1CO1 + hydrogen chloride, Cl: chlorination of a saturated carbon | -111.3
SCCCl + methane, C ⇌ chloroethane, CCCl + methanethiol, CS: exchange of groups with methane | 13.4
SCCCl + water, O ⇌ OCCS + hydrogen chloride, Cl: exchange of chlorine for hydroxyl | 19.6
SCCl + water, O ⇌ OCS + hydrogen chloride, Cl: exchange of chlorine for hydroxyl | 10.7
SCCl + chlorine, ClCl ⇌ SC(Cl)Cl + hydrogen chloride, Cl: chlorination of a saturated carbon | -100.6
SCOc1ccccc1 + nitric acid, O[N+](=O)[O-] ⇌ O=[N+]([O-])c1cccc(OCS)c1 + water, O: nitration of the aromatic ring with nitric acid | -128.3
SCOc1ccccc1 + nitric acid, O[N+](=O)[O-] ⇌ O=[N+]([O-])c1ccc(OCS)cc1 + water, O: nitration of the aromatic ring with nitric acid | -131.0
SCS + chlorine, ClCl ⇌ SC(S)Cl + hydrogen chloride, Cl: chlorination of a saturated carbon | -107.4
SCc1ccncc1 + chlorine, ClCl ⇌ SC(Cl)c1ccncc1 + hydrogen chloride, Cl: chlorination of a saturated carbon | -110.9
SCc1ccncc1 + chlorine, ClCl ⇌ SCc1ccncc1Cl + hydrogen chloride, Cl: chlorination of the aromatic ring | -122.6
[SiH3]CS + chlorine, ClCl ⇌ [SiH3]C(S)Cl + hydrogen chloride, Cl: chlorination of a saturated carbon | -111.3